Effects of one substituent (computed, gas phase, 298.15 K, ±0.5 kcal/mol)

Bond dissociation enthalpy:

substituent: molecule, product, bond dissociation enthalpy (kcal/mol)
- vinyl: C=CCC(=O)NCCC, [CH2]C=C + CCCN[C]=O, 73.3
- cyano: CCCNC(=O)CC#N, CCCN[C]=O + [CH2]C#N, 80.6
- methylthio: CCCNC(=O)CSC, CCCN[C]=O + [CH2]SC, 81.6
- acetyl: CCCNC(=O)CC(C)=O, CCCN[C]=O + [CH2]C(C)=O, 83.0
- cyclopropyl: CCCNC(=O)CC1CC1, CCCN[C]=O + [CH2]C1CC1, 85.2
- methoxy: CCCNC(=O)COC, CCCN[C]=O + [CH2]OC, 85.2
- chloro: CCCNC(=O)CCl, CCCN[C]=O + [CH2]Cl, 85.8
- acetoxy: CCCNC(=O)COC(C)=O, CCCN[C]=O + [CH2]OC(C)=O, 86.3
- nitrooxy: CCCNC(=O)CO[N+](=O)[O-], CCCN[C]=O + [CH2]O[N+](=O)[O-], 86.7
- trifluoromethyl: CCCNC(=O)CC(F)(F)F, CCCN[C]=O + [CH2]C(F)(F)F, 88.5
- fluoro: CCCNC(=O)CF, CCCN[C]=O + [CH2]F, 89.2
- phosphono: CCCNC(=O)CP(=O)(O)O, CCCN[C]=O + [CH2]P(=O)(O)O, 92.3

- hydroxymethyl: CC(C)(C)CC(O)CCO, CC(C)(C)CC([O])CCO + [H], 105.1
- acetamido: CC(=O)NCC(O)CC(C)(C)C, CC(=O)NCC([O])CC(C)(C)C + [H], 105.8
- methylthio: CSCC(O)CC(C)(C)C, CSCC([O])CC(C)(C)C + [H], 106.3
- trifluoromethyl: CC(C)(C)CC(O)CC(F)(F)F, CC(C)(C)CC([O])CC(F)(F)F + [H], 106.3
- vinyl: C=CCC(O)CC(C)(C)C, C=CCC([O])CC(C)(C)C + [H], 106.6
- amino: CC(C)(C)CC(O)CN, CC(C)(C)CC([O])CN + [H], 106.6
- bromo: CC(C)(C)CC(O)CBr, CC(C)(C)CC([O])CBr + [H], 106.7
- chloro: CC(C)(C)CC(O)CCl, CC(C)(C)CC([O])CCl + [H], 107.0
- mercapto: CC(C)(C)CC(O)CS, CC(C)(C)CC([O])CS + [H], 107.1
- formyl: CC(C)(C)CC(O)CC=O, CC(C)(C)CC([O])CC=O + [H], 107.7
- aminomethyl: CC(C)(C)CC(O)CCN, CC(C)(C)CC([O])CCN + [H], 107.9
- methoxycarbonyl: COC(=O)CC(O)CC(C)(C)C, COC(=O)CC([O])CC(C)(C)C + [H], 108.2

Proton affinity:

substituent: molecule, product, proton affinity (kcal/mol)
- trifluoromethyl: OCSCC(F)(F)F, OC[SH+]CC(F)(F)F, 185.1
- bromo: OCSCBr, OC[SH+]CBr, 188.6
- methylsulfonyl: CS(=O)(=O)CSCO, CS(=O)(=O)C[SH+]CO, 189.6
- methoxy: COCSCO, COC[SH+]CO, 195.0
- methylthio: CSCSCO, CSC[SH+]CO, 195.1
- methoxycarbonyl: COC(=O)CSCO, COC(=O)C[SH+]CO, 197.8
- amino: NCSCO, NC[SH+]CO, 198.2
- propynyl: CC#CCSCO, CC#CC[SH+]CO, 198.9
- ethyl: CCCSCO, CCC[SH+]CO, 199.3
- isopropyl: CC(C)CSCO, CC(C)C[SH+]CO, 200.1
- cyclopropyl: OCSCC1CC1, OC[SH+]CC1CC1, 200.9
- aminomethyl: NCCSCO, NCC[SH+]CO, 203.6